Electron affinities of radicals, calculated (isolated molecules, 298.15 K, from a machine-learned potential, ±2 kJ/mol)

{"radical": "CC(=O)[C](N)C(=O)NCC1CC1", "anion": "CC(=O)[C-](N)C(=O)NCC1CC1", "electron_affinity_kj_per_mol": 203}
{"radical": "[CH2]C(=O)C(N)C(=O)NCC1CC1", "anion": "[CH2-]C(=O)C(N)C(=O)NCC1CC1", "electron_affinity_kj_per_mol": 231}
{"radical": "CC(=O)C(N)C(=O)[N]CC1CC1", "anion": "CC(=O)C(N)C(=O)[N-]CC1CC1", "electron_affinity_kj_per_mol": 322}